Conformers, computed (gas phase, atoms numbered as in the SMILES, hydrogens last, ±0.1 kcal/mol)

**O=S(=O)(c1ccccc1)c1ncon1**

conformer: shape | energy above the lowest (kcal/mol)
- 1: O1-S2-C4-C5 157°; O1-S2-C10-N11 48° | 0.00
- 2: O1-S2-C4-C5 -157°; O1-S2-C10-N11 66° | 0.22
- 3: O1-S2-C4-C5 157°; O1-S2-C10-N11 115° | 1.91

**O=S(=O)(c1ccccc1CNc1cnn[nH]1)C1CCCCCCC1**

- 1: O1-S2-C4-C5 146°; C8-C9-C10-N11 121°; C9-C10-N11-C12 -76°; C10-N11-C12-C13 -151°; O1-S2-C17-C18 -55° | 0.00
- 2: O1-S2-C4-C5 139°; C8-C9-C10-N11 33°; C9-C10-N11-C12 77°; C10-N11-C12-C13 116°; O1-S2-C17-C18 -55° | 1.20
- 3: O1-S2-C4-C5 138°; C8-C9-C10-N11 91°; C9-C10-N11-C12 152°; C10-N11-C12-C13 -23°; O1-S2-C17-C18 -56° | 1.63
- 4: O1-S2-C4-C5 -26°; C8-C9-C10-N11 104°; C9-C10-N11-C12 -67°; C10-N11-C12-C13 -28°; O1-S2-C17-C18 -178°; hydrogen bond N11-H···O3 2.03 Å | 1.84
- 5: O1-S2-C4-C5 -25°; C8-C9-C10-N11 -121°; C9-C10-N11-C12 56°; C10-N11-C12-C13 78°; O1-S2-C17-C18 65°; hydrogen bond N16-H···O3 1.93 Å | 4.02

**O=S(=O)(c1ccccc1Cl)[C@@H]1CC[C@H]1O[C@@H](CO)c1ccc[nH]1**

- 1: O1-S2-C4-C5 -143°; O1-S2-C11-C12 -74°; C13-C14-O15-C16 -105°; C14-O15-C16-C17 -112°; O15-C16-C17-O18 66°; hydrogen bond O18-H···O3 1.88 Å; hydrogen bond N23-H···O18 2.06 Å | 0.00
- 2: O1-S2-C4-C5 1°; O1-S2-C11-C12 45°; C13-C14-O15-C16 -179°; C14-O15-C16-C17 111°; O15-C16-C17-O18 54°; hydrogen bond N23-H···O18 2.19 Å | 0.10
- 3: O1-S2-C4-C5 -127°; O1-S2-C11-C12 177°; C13-C14-O15-C16 -177°; C14-O15-C16-C17 152°; O15-C16-C17-O18 55°; hydrogen bond N23-H···O18 2.19 Å | 0.59
- 4: O1-S2-C4-C5 135°; O1-S2-C11-C12 32°; C13-C14-O15-C16 -140°; C14-O15-C16-C17 97°; O15-C16-C17-O18 -63°; hydrogen bond N23-H···O3 2.00 Å | 2.49
- 5: O1-S2-C4-C5 8°; O1-S2-C11-C12 68°; C13-C14-O15-C16 -175°; C14-O15-C16-C17 150°; O15-C16-C17-O18 -60° | 2.99

**O=S(=O)(c1ccccc1Cl)[C@@H]1CC[C@H]1O[C@H](CO)c1ccc[nH]1**

- 1: O1-S2-C4-C5 -1°; O1-S2-C11-C12 44°; C13-C14-O15-C16 -176°; C14-O15-C16-C17 -174°; O15-C16-C17-O18 -57°; hydrogen bond N23-H···O18 2.17 Å | 0.00
- 2: O1-S2-C4-C5 -131°; O1-S2-C11-C12 170°; C13-C14-O15-C16 -100°; C14-O15-C16-C17 63°; O15-C16-C17-O18 -73°; hydrogen bond N23-H···O1 2.03 Å | 1.62
- 3: O1-S2-C4-C5 -2°; O1-S2-C11-C12 44°; C13-C14-O15-C16 177°; C14-O15-C16-C17 -176°; O15-C16-C17-O18 62°; hydrogen bond N23-H···O3 2.08 Å | 2.03
- 4: O1-S2-C4-C5 130°; O1-S2-C11-C12 -72°; C13-C14-O15-C16 52°; C14-O15-C16-C17 -105°; O15-C16-C17-O18 180° | 3.32
- 5: O1-S2-C4-C5 -130°; O1-S2-C11-C12 166°; C13-C14-O15-C16 -109°; C14-O15-C16-C17 -95°; O15-C16-C17-O18 67°; hydrogen bond O18-H···O1 1.97 Å | 3.65